## Vibrations of C[Si](C)(C)/C=C\C=N\c1ccc(Cl)cc1, C12H16ClNSi, computed (isolated molecules, harmonic)

Frequencies (harmonic, cm-1): 26, 30, 35, 66, 100, 134, 139, 153, 166, 168, 186, 203, 215, 220, 237, 280, 292, 351, 390, 420, 444, 492, 532, 569, 621, 644, 678, 685, 699, 702, 708, 721, 738, 783, 788, 831, 848, 860, 866, 866, 878, 958, 978, 994, 1026, 1031, 1094, 1117, 1121, 1185, 1236, 1242, 1290, 1292, 1298, 1299, 1320, 1355, 1404, 1434, 1457, 1459, 1460, 1470, 1471, 1477, 1522, 1609, 1614, 1637, 1671, 3028, 3028, 3029, 3049, 3109, 3110, 3113, 3113, 3114, 3116, 3117, 3164, 3186, 3201, 3212, 3217
Zero-point energy: 647.1 kJ/mol
Entropy at 298.15 K (vibrations below 60 cm^-1 counted as 60): 563.2 J/(mol K)
Rotational constants (GHz): 1.115, 0.165, 0.153